Computed conformers (gas phase, atoms numbered as in the SMILES, hydrogens last, from a machine-learned potential, ±0.1 kcal/mol):

**COCC(=O)N(C)CC(C)(C)C**

| conformer | shape | ΔE (kcal/mol) |
| --- | --- | --- |
| 1 | C1-O2-C3-C4 65°; O2-C3-C4-O5 -126°; C3-C4-N6-C7 15°; C4-N6-C8-C9 98°; N6-C8-C9-C10 57° | 0.00 |
| 2 | C1-O2-C3-C4 66°; O2-C3-C4-O5 -131°; C3-C4-N6-C7 7°; C4-N6-C8-C9 98°; N6-C8-C9-C10 -65° | 0.38 |
| 3 | C1-O2-C3-C4 64°; O2-C3-C4-O5 -119°; C3-C4-N6-C7 -7°; C4-N6-C8-C9 -98°; N6-C8-C9-C10 63° | 0.40 |
| 4 | C1-O2-C3-C4 175°; O2-C3-C4-O5 -122°; C3-C4-N6-C7 15°; C4-N6-C8-C9 97°; N6-C8-C9-C10 179° | 1.12 |
| 5 | C1-O2-C3-C4 74°; O2-C3-C4-O5 -1°; C3-C4-N6-C7 -13°; C4-N6-C8-C9 -100°; N6-C8-C9-C10 62° | 1.34 |

**COCC(=O)N(C)CC(C)C**

| conformer | shape | ΔE (kcal/mol) |
| --- | --- | --- |
| 1 | C1-O2-C3-C4 64°; O2-C3-C4-O5 -119°; C3-C4-N6-C7 9°; C4-N6-C8-C9 -103°; N6-C8-C9-C10 -178° | 0.00 |
| 2 | C1-O2-C3-C4 -177°; O2-C3-C4-O5 121°; C3-C4-N6-C7 1°; C4-N6-C8-C9 -104°; N6-C8-C9-C10 -179° | 0.81 |
| 3 | C1-O2-C3-C4 178°; O2-C3-C4-O5 -123°; C3-C4-N6-C7 0°; C4-N6-C8-C9 -104°; N6-C8-C9-C10 -175° | 1.18 |
| 4 | C1-O2-C3-C4 173°; O2-C3-C4-O5 -118°; C3-C4-N6-C7 177°; C4-N6-C8-C9 -122°; N6-C8-C9-C10 -178° | 1.20 |
| 5 | C1-O2-C3-C4 -74°; O2-C3-C4-O5 2°; C3-C4-N6-C7 180°; C4-N6-C8-C9 -108°; N6-C8-C9-C10 -176° | 1.37 |